## Electron affinities of radicals, computed (gas phase, 298.15 K, ±3 kJ/mol)

radical: anion, electron affinity (kJ/mol)
- CC(=O)O[CH]C(=O)N(C)CCl: CC(=O)O[CH-]C(=O)N(C)CCl, 216.5
- C=CC([CH]C(=O)O)CC(C=C)C(F)(F)F: C=CC([CH-]C(=O)O)CC(C=C)C(F)(F)F, 224.4
- [CH2]C(=O)OCC(=O)N(C)CCl: [CH2-]C(=O)OCC(=O)N(C)CCl, 225.1
- [CH2]C(=O)Oc1cc2cccc(OC)c2[nH]1: [CH2-]C(=O)Oc1cc2cccc(OC)c2[nH]1, 246.1
- COc1cccc2c1[N]C(OC(C)=O)=C2: COc1cccc2cc(OC(C)=O)[n-]c12, 264.0
- COCCC(=O)OC(=O)[CH]OC(F)(F)F: COCCC(=O)OC(=O)[CH-]OC(F)(F)F, 273.2
- COC[CH]C(=O)OC(=O)COC(F)(F)F: COC[CH-]C(=O)OC(=O)COC(F)(F)F, 295.0
- [C]#CCC=NCc1ccc(C)cc1: [C-]#CCC=NCc1ccc(C)cc1, 309.0
- [C]#CC(C)CCC(F)(F)F: [C-]#CC(C)CCC(F)(F)F, 312.2
- C=CC(CC([O])=O)CC(C=C)C(F)(F)F: C=CC(CC(=O)[O-])CC(C=C)C(F)(F)F, 356.8